# Deprotonation enthalpies, calculated (gas phase, 298.15 K, ±0.6 kcal/mol)

## CC(CC(F)(F)F)c1cccc(B(O)O)c1

| ion formed | atom | deprotonation enthalpy (kcal/mol) |
| --- | --- | --- |
| CC(CC(F)(F)F)c1cccc(B([O-])O)c1 | O | 349.5 |

## C#Cc1cc(Cc2ccccc2)ccc1CC

| ion formed | atom | deprotonation enthalpy (kcal/mol) |
| --- | --- | --- |
| [C-]#Cc1cc(Cc2ccccc2)ccc1CC | C | 368.2 |

## CC(C)C1CC(CN)C(=O)O1

| ion formed | atom | deprotonation enthalpy (kcal/mol) |
| --- | --- | --- |
| CC(C)C1C[C-](CN)C(=O)O1 | C | 366.4 |
| CC(C)C1CC(C[NH-])C(=O)O1 | N | 383.9 |

## COC(=O)C1CC(F)CO1

| ion formed | atom | deprotonation enthalpy (kcal/mol) |
| --- | --- | --- |
| COC(=O)[C-]1CC(F)CO1 | C | 370.2 |

## CP(C)NC(=O)Nc1ccccc1

| ion formed | atom | deprotonation enthalpy (kcal/mol) |
| --- | --- | --- |
| CP(C)NC(=O)[N-]c1ccccc1 | N | 343.6 |
| CP(C)[N-]C(=O)Nc1ccccc1 | N | 345.4 |

## OCC1CCC(c2ccccc2)CC1

| ion formed | atom | deprotonation enthalpy (kcal/mol) |
| --- | --- | --- |
| [O-]CC1CCC(c2ccccc2)CC1 | O | 370.5 |

## CC(C(F)(F)F)S(=O)(=O)c1cnc(OC(F)(F)F)[nH]1

| ion formed | atom | deprotonation enthalpy (kcal/mol) |
| --- | --- | --- |
| CC(C(F)(F)F)S(=O)(=O)c1cnc(OC(F)(F)F)[n-]1 | N | 312.9 |
| C[C-](C(F)(F)F)S(=O)(=O)c1cnc(OC(F)(F)F)[nH]1 | C | 338.1 |

## C#Cc1ncccc1C=C

| ion formed | atom | deprotonation enthalpy (kcal/mol) |
| --- | --- | --- |
| [C-]#Cc1ncccc1C=C | C | 366.3 |